Calculated conformers (isolated molecules, atoms numbered as in the SMILES, hydrogens last, machine-learned potential, ±0.1 kcal/mol):

NC(=O)c1ccc(-c2cccs2)o1:

conformer: shape | energy above the lowest (kcal/mol)
1: H14-N1-C2-O3 3°; N1-C2-C4-C5 -179°; C6-C7-C8-C9 -180° | 0.00
2: H14-N1-C2-O3 159°; N1-C2-C4-C5 -10°; C6-C7-C8-C9 -177° | 2.89
3: H14-N1-C2-O3 -11°; N1-C2-C4-C5 9°; C6-C7-C8-C9 -2° | 3.47

O=C(O)CC(=O)SCB(O)O:

1: O1-C2-O3-H12 -2°; O1-C2-C4-C5 127°; C2-C4-C5-O6 -48°; C4-C5-S7-C8 177°; C5-S7-C8-B9 -119° | 0.00
2: O1-C2-O3-H12 -3°; O1-C2-C4-C5 102°; C2-C4-C5-O6 -9°; C4-C5-S7-C8 178°; C5-S7-C8-B9 -178° | 1.46
3: O1-C2-O3-H12 -2°; O1-C2-C4-C5 123°; C2-C4-C5-O6 -47°; C4-C5-S7-C8 177°; C5-S7-C8-B9 -120° | 2.33

18
O=C(O)CC(=O)SCB(O)O conformer 1, 0.00 kcal/mol
O -0.4225 -2.3190 3.6727
C -0.3146 -2.2165 2.4830
O 0.4375 -3.0386 1.7289
C -1.0161 -1.1896 1.6294
C -0.0292 -0.4198 0.7720
O 0.9853 0.0529 1.2143
S -0.5521 -0.2701 -0.9135
C 0.7715 0.7465 -1.5914
B 0.2765 2.1375 -2.1587
O 1.1316 2.8156 -2.9660
O -0.9321 2.6835 -1.8588
H 0.8602 -3.6606 2.3346
H -1.7569 -1.6909 1.0065
H -1.5200 -0.4877 2.2899
H 1.4633 0.9160 -0.7605
H 1.3057 0.1685 -2.3427
H 0.7732 3.6620 -3.2416
H -1.4614 2.1102 -1.2981

18
O=C(O)CC(=O)SCB(O)O conformer 2, 1.46 kcal/mol
O 1.2343 0.7552 -4.0448
C 0.5955 -0.0395 -3.4120
O -0.5921 -0.5269 -3.8143
C 1.0024 -0.6166 -2.0841
C 0.2508 0.0725 -0.9550
O -0.4316 1.0536 -1.1151
S 0.5118 -0.7017 0.6094
C -0.4606 0.4145 1.6306
B -0.4149 0.0269 3.1610
O -1.2504 0.6055 4.0716
O 0.4864 -0.8853 3.5992
H -0.8069 -0.0759 -4.6403
H 0.7965 -1.6855 -2.0502
H 2.0686 -0.4554 -1.9420
H -0.0717 1.4256 1.4936
H -1.4830 0.4237 1.2518
H -1.8669 1.2315 3.6929
H 0.4317 -1.0221 4.5478

18
O=C(O)CC(=O)SCB(O)O conformer 3, 2.33 kcal/mol
O -2.6734 3.3755 -0.2631
C -1.5954 2.8936 -0.0560
O -0.4429 3.4201 -0.5104
C -1.3355 1.6505 0.7576
C -0.5924 0.6129 -0.0624
O -0.9131 0.3191 -1.1845
S 0.7555 -0.1268 0.8179
C 1.3188 -1.3388 -0.3899
B 1.2623 -2.8393 0.1317
O 1.9251 -3.8329 -0.5183
O 0.5407 -3.2138 1.2141
H -0.6797 4.1993 -1.0291
H -0.7663 1.9154 1.6483
H -2.2945 1.2321 1.0537
H 0.6470 -1.2206 -1.2469
H 2.3156 -1.0472 -0.7201
H 2.4175 -3.5318 -1.2808
H 0.1108 -2.4674 1.6382

C#C[C@H]1C[C@H](OC(=O)c2cccs2)CC[C@H]1B(O)O:

1: C4-C5-O6-C7 83°; C5-O6-C7-O8 0°; O6-C7-C9-C10 -180°; C15-C16-B17-O18 -178°; C16-B17-O18-H33 -179°; C2 on C3 axial; O6 on C5 equatorial; B17 on C16 equatorial | 0.00
2: C4-C5-O6-C7 157°; C5-O6-C7-O8 0°; O6-C7-C9-C10 179°; C15-C16-B17-O18 -85°; C16-B17-O18-H33 -4°; C2 on C3 axial; O6 on C5 equatorial; B17 on C16 equatorial | 1.17
3: C4-C5-O6-C7 82°; C5-O6-C7-O8 0°; O6-C7-C9-C10 0°; C15-C16-B17-O18 172°; C16-B17-O18-H33 -179°; C2 on C3 axial; O6 on C5 equatorial; B17 on C16 equatorial | 2.92
4: C4-C5-O6-C7 82°; C5-O6-C7-O8 1°; O6-C7-C9-C10 179°; C15-C16-B17-O18 20°; C16-B17-O18-H33 4°; C2 on C3 axial; O6 on C5 equatorial; B17 on C16 equatorial | 3.19
5: C4-C5-O6-C7 -64°; C5-O6-C7-O8 1°; O6-C7-C9-C10 -179°; C15-C16-B17-O18 171°; C16-B17-O18-H33 -180°; C2 on C3 axial; O6 on C5 equatorial; B17 on C16 equatorial | 4.70

C#C[C@H]1C[C@@H](OC(=O)c2cccs2)CC[C@H]1B(O)O:

1: C4-C5-O6-C7 -156°; C5-O6-C7-O8 1°; O6-C7-C9-C10 179°; C15-C16-B17-O18 -24°; C16-B17-O18-H33 -177°; C2 on C3 equatorial; O6 on C5 equatorial; B17 on C16 axial | 0.00
2: C4-C5-O6-C7 -81°; C5-O6-C7-O8 0°; O6-C7-C9-C10 0°; C15-C16-B17-O18 -23°; C16-B17-O18-H33 -176°; C2 on C3 equatorial; O6 on C5 equatorial; B17 on C16 axial | 0.05
3: C4-C5-O6-C7 -75°; C5-O6-C7-O8 -2°; O6-C7-C9-C10 179°; C15-C16-B17-O18 -81°; C16-B17-O18-H33 -3°; C2 on C3 axial; O6 on C5 axial; B17 on C16 equatorial | 3.48
4: C4-C5-O6-C7 -82°; C5-O6-C7-O8 -1°; O6-C7-C9-C10 -179°; C15-C16-B17-O18 81°; C16-B17-O18-H33 179°; C2 on C3 equatorial; O6 on C5 equatorial; B17 on C16 axial | 6.19

C=CC=C=CN:

1: C1-C2-C3-C4 -180°; C4-C5-N6-H12 -142° | 0.00
2: C1-C2-C3-C4 -3°; C4-C5-N6-H12 17° | 2.38

13
C=CC=C=CN conformer 1, 0.00 kcal/mol
C -1.1031 2.0128 1.7957
C -0.9538 0.9887 0.9483
C 0.3257 0.3277 0.7130
C 0.4901 -0.6770 -0.1220
C 0.6954 -1.6812 -0.9393
N 1.1508 -1.5788 -2.2678
H -0.2620 2.4017 2.3541
H -2.0642 2.4800 1.9485
H -1.8047 0.6086 0.3966
H 1.1788 0.7025 1.2725
H 0.5818 -2.6960 -0.5787
H 0.7068 -2.2432 -2.8820
H 1.0585 -0.6459 -2.6392

13
C=CC=C=CN conformer 2, 2.38 kcal/mol
C 0.8275 -2.0586 -0.3918
C 1.1498 -1.4156 0.7344
C 0.5404 -0.1595 1.1990
C -0.3607 0.5337 0.5366
C -1.2704 1.2342 -0.0956
N -1.0265 2.3447 -0.9258
H 1.3198 -2.9794 -0.6655
H 0.0650 -1.6742 -1.0563
H 1.9141 -1.8318 1.3787
H 0.8699 0.2080 2.1655
H -2.3186 1.0148 0.0670
H -0.0660 2.4058 -1.2254
H -1.6444 2.3778 -1.7209

CC(C)CS(=O)(=O)[C@H]1CS[C@H]1C(N)=O:

1: C1-C2-C4-S5 163°; C2-C4-S5-O6 -64°; C4-S5-C8-C9 176°; S10-C11-C12-N13 3°; C11-C12-N13-H28 172° | 0.00
2: C1-C2-C4-S5 169°; C2-C4-S5-O6 -55°; C4-S5-C8-C9 177°; S10-C11-C12-N13 3°; C11-C12-N13-H28 10° | 0.06
3: C1-C2-C4-S5 -65°; C2-C4-S5-O6 71°; C4-S5-C8-C9 -179°; S10-C11-C12-N13 3°; C11-C12-N13-H28 172° | 0.10
4: C1-C2-C4-S5 92°; C2-C4-S5-O6 -177°; C4-S5-C8-C9 -180°; S10-C11-C12-N13 3°; C11-C12-N13-H28 172° | 0.79
5: C1-C2-C4-S5 171°; C2-C4-S5-O6 -48°; C4-S5-C8-C9 -30°; S10-C11-C12-N13 -125°; C11-C12-N13-H28 -20° | 2.72